Calculated reaction enthalpies from bond strengths (isolated molecules, 298.15 K, bond dissociation enthalpies in kJ/mol, machine-learned potential, ±1.9 kJ/mol)

COCCC(=N)N + methane (C) -> CCCOC + N=CN
Broken: C-C in COCCC(=N)N 383.9, C-H in methane (C) 438.0
Formed: C-C in CCCOC 378.0, C-H in N=CN 409.5
ΔH = 821.9 - 787.5 = 34.4 kJ/mol

NCC(=O)CS + hydrogen ([H][H]) -> CC(=O)CN + hydrogen sulfide (S)
Broken: C-S in NCC(=O)CS 286.1, H-H in hydrogen ([H][H]) 435.4
Formed: C-H in CC(=O)CN 403.6, S-H in hydrogen sulfide (S) 380.5
ΔH = 721.5 - 784.1 = -62.6 kJ/mol

CC1CC1C=CCc1ccccc1 + hydrogen bromide (Br) -> bromobenzene (Brc1ccccc1) + CC=CC1CC1C
Broken: C-C in CC1CC1C=CCc1ccccc1 365.3, Br-H in hydrogen bromide (Br) 364.7
Formed: C-Br in bromobenzene (Brc1ccccc1) 343.3, C-H in CC=CC1CC1C 359.9
ΔH = 730.0 - 703.2 = 26.8 kJ/mol

CSC=NOC(=O)CCF + methane (C) -> CSC=NOC(C)=O + CCF
Broken: C-C in CSC=NOC(=O)CCF 381.2, C-H in methane (C) 438.0
Formed: C-C in CSC=NOC(C)=O 383.8, C-H in CCF 430.6
ΔH = 819.2 - 814.4 = 4.8 kJ/mol

OCC(O)Br + ammonia (N) -> hydroxylamine (NO) + CC(O)Br
Broken: O-C in OCC(O)Br 397.3, N-H in ammonia (N) 448.6
Formed: O-N in hydroxylamine (NO) 265.9, C-H in CC(O)Br 419.7
ΔH = 845.9 - 685.6 = 160.3 kJ/mol